Enthalpies of isomers, calculated (gas phase, 298.15 K, from a machine-learned potential, ±1 kJ/mol)

C11H19F2N3O

| isomer | ΔH relative to the lowest isomer listed (kJ/mol) |
| --- | --- |
| O=C(N[C@H]1CCCCN1)[C@@H]1C[C@H](C(F)F)CN1 | 8 |
| O=C(N[C@H]1CCCCN1)[C@@H]1C[C@@H](C(F)F)CN1 | 18 |
| O=C(N[C@H]1CCCCN1)[C@H]1C[C@@H](C(F)F)CN1 | 0 |
| O=C(N[C@H]1CCCCN1)[C@H]1C[C@H](C(F)F)CN1 | 9 |

C12H23OP

| isomer | ΔH relative to the lowest isomer listed (kJ/mol) |
| --- | --- |
| CP(C)[C@H]1CCC[C@@H]2CCCC[C@H]2O1 | 2 |
| CP(C)[C@H]1CCC[C@H]2CCCC[C@@H]2O1 | 0 |
| CP(C)[C@H]1CCC[C@H]2CCCC[C@H]2O1 | 1 |
| CP(C)[C@H]1CCC[C@@H]2CCCC[C@@H]2O1 | 14 |

C10H10BrNO

| isomer | ΔH relative to the lowest isomer listed (kJ/mol) |
| --- | --- |
| C=CO[C@H](Br)/C=C\c1ccncc1 | 5 |
| C=CO[C@H](Br)/C=C/c1ccncc1 | 0 |

C11H8FN

| isomer | ΔH relative to the lowest isomer listed (kJ/mol) |
| --- | --- |
| N#C/C=C/C=C/c1ccc(F)cc1 | 3 |
| N#C/C=C\C=C\c1ccc(F)cc1 | 0 |
| N#C/C=C/C=C\c1ccc(F)cc1 | 13 |
| N#C/C=C\C=C/c1ccc(F)cc1 | 19 |